# Computed conformers (gas phase, atoms numbered as in the SMILES, hydrogens last, ±0.1 kcal/mol)

## CC(=O)CC[C@H](Cl)CCl

{"conformer": "1", "shape": "C1-C2-C4-C5 175°; C2-C4-C5-C6 -65°; C4-C5-C6-Cl7 -59°; C5-C6-C8-Cl9 -66°", "relative_energy_kcal_per_mol": 0.00}
{"conformer": "2", "shape": "C1-C2-C4-C5 176°; C2-C4-C5-C6 -67°; C4-C5-C6-Cl7 -63°; C5-C6-C8-Cl9 57°", "relative_energy_kcal_per_mol": 0.29}
{"conformer": "3", "shape": "C1-C2-C4-C5 179°; C2-C4-C5-C6 -177°; C4-C5-C6-Cl7 -64°; C5-C6-C8-Cl9 -68°", "relative_energy_kcal_per_mol": 0.55}
{"conformer": "4", "shape": "C1-C2-C4-C5 178°; C2-C4-C5-C6 -175°; C4-C5-C6-Cl7 66°; C5-C6-C8-Cl9 -59°", "relative_energy_kcal_per_mol": 0.79}
{"conformer": "5", "shape": "C1-C2-C4-C5 -178°; C2-C4-C5-C6 -175°; C4-C5-C6-Cl7 -61°; C5-C6-C8-Cl9 -172°", "relative_energy_kcal_per_mol": 1.65}

## CC(=O)CC[C@H](Cl)c1ccc(C)cc1

{"conformer": "1", "shape": "C1-C2-C4-C5 173°; C2-C4-C5-C6 -67°; C4-C5-C6-Cl7 -60°; C5-C6-C8-C9 -108°", "relative_energy_kcal_per_mol": 0.00}
{"conformer": "2", "shape": "C1-C2-C4-C5 -170°; C2-C4-C5-C6 61°; C4-C5-C6-Cl7 175°; C5-C6-C8-C9 -109°", "relative_energy_kcal_per_mol": 0.04}
{"conformer": "3", "shape": "C1-C2-C4-C5 -166°; C2-C4-C5-C6 61°; C4-C5-C6-Cl7 173°; C5-C6-C8-C9 63°", "relative_energy_kcal_per_mol": 0.09}
{"conformer": "4", "shape": "C1-C2-C4-C5 -180°; C2-C4-C5-C6 180°; C4-C5-C6-Cl7 -63°; C5-C6-C8-C9 -121°", "relative_energy_kcal_per_mol": 1.18}
{"conformer": "5", "shape": "C1-C2-C4-C5 179°; C2-C4-C5-C6 -180°; C4-C5-C6-Cl7 -177°; C5-C6-C8-C9 -121°", "relative_energy_kcal_per_mol": 1.28}

## CC(=O)CC[C@H](Cl)c1ccncc1

{"conformer": "1", "shape": "C1-C2-C4-C5 175°; C2-C4-C5-C6 -67°; C4-C5-C6-Cl7 -62°; C5-C6-C8-C9 -100°", "relative_energy_kcal_per_mol": 0.00}
{"conformer": "2", "shape": "C1-C2-C4-C5 -172°; C2-C4-C5-C6 61°; C4-C5-C6-Cl7 175°; C5-C6-C8-C9 -109°", "relative_energy_kcal_per_mol": 0.34}
{"conformer": "3", "shape": "C1-C2-C4-C5 -175°; C2-C4-C5-C6 62°; C4-C5-C6-Cl7 175°; C5-C6-C8-C9 -107°", "relative_energy_kcal_per_mol": 0.36}
{"conformer": "4", "shape": "C1-C2-C4-C5 178°; C2-C4-C5-C6 180°; C4-C5-C6-Cl7 66°; C5-C6-C8-C9 -78°", "relative_energy_kcal_per_mol": 1.44}
{"conformer": "5", "shape": "C1-C2-C4-C5 179°; C2-C4-C5-C6 -179°; C4-C5-C6-Cl7 -63°; C5-C6-C8-C9 67°", "relative_energy_kcal_per_mol": 1.51}

## CC(=O)N[C@H](Cl)CC#N

{"conformer": "1", "shape": "C1-C2-N4-C5 -175°; C2-N4-C5-Cl6 -158°; N4-C5-C7-C8 56°", "relative_energy_kcal_per_mol": 0.00}
{"conformer": "2", "shape": "C1-C2-N4-C5 -173°; C2-N4-C5-Cl6 69°; N4-C5-C7-C8 -58°", "relative_energy_kcal_per_mol": 0.97}
{"conformer": "3", "shape": "C1-C2-N4-C5 174°; C2-N4-C5-Cl6 -158°; N4-C5-C7-C8 -176°", "relative_energy_kcal_per_mol": 1.32}
{"conformer": "4", "shape": "C1-C2-N4-C5 -17°; C2-N4-C5-Cl6 -76°; N4-C5-C7-C8 55°", "relative_energy_kcal_per_mol": 1.86}
{"conformer": "5", "shape": "C1-C2-N4-C5 -169°; C2-N4-C5-Cl6 71°; N4-C5-C7-C8 -164°", "relative_energy_kcal_per_mol": 2.05}

## CC(=O)N[C@H](Cl)Cc1ccncc1

{"conformer": "1", "shape": "C1-C2-N4-C5 174°; C2-N4-C5-Cl6 -88°; N4-C5-C7-C8 53°; C5-C7-C8-C9 -91°", "relative_energy_kcal_per_mol": 0.00}
{"conformer": "2", "shape": "C1-C2-N4-C5 177°; C2-N4-C5-Cl6 -105°; N4-C5-C7-C8 -57°; C5-C7-C8-C9 -47°", "relative_energy_kcal_per_mol": 0.81}
{"conformer": "3", "shape": "C1-C2-N4-C5 -174°; C2-N4-C5-Cl6 -156°; N4-C5-C7-C8 52°; C5-C7-C8-C9 -90°", "relative_energy_kcal_per_mol": 1.21}
{"conformer": "4", "shape": "C1-C2-N4-C5 177°; C2-N4-C5-Cl6 -153°; N4-C5-C7-C8 -170°; C5-C7-C8-C9 -102°", "relative_energy_kcal_per_mol": 1.46}
{"conformer": "5", "shape": "C1-C2-N4-C5 -15°; C2-N4-C5-Cl6 -75°; N4-C5-C7-C8 54°; C5-C7-C8-C9 -90°", "relative_energy_kcal_per_mol": 1.71}